Enthalpies of isomers of C7H9N3O2, computed (isolated molecules, 298.15 K, ±0.2 kcal/mol)

isomer                           enthalpy above the lowest of these (kcal/mol)
N#CC[C@@H]1C(=O)NC(=O)[C@H]1CN   0.0
N#CC[C@@H]1C(=O)NC(=O)[C@@H]1CN  1.4